Heats of reaction, calculated (isolated molecules, 298.15 K, ±0.05 eV)

reaction	type	ΔH (eV)
CCOc1cc(CNc2ccc3sccc3c2)cc2onnc12 + nitric acid, O[N+](=O)[O-] -> CCOc1c([N+](=O)[O-])c(CNc2ccc3sccc3c2)cc2onnc12 + water, O	nitration of the aromatic ring with nitric acid	-1.057
CCOc1cc(CNc2ccc3sccc3c2)cc2onnc12 + chlorine, ClCl -> CCOc1cc(C(Cl)Nc2ccc3sccc3c2)cc2onnc12 + hydrogen chloride, Cl	chlorination of a saturated carbon	-1.401